## Reaction enthalpies from bond strengths, computed (gas phase, 298.15 K, bond dissociation enthalpies in kcal/mol, ±0.6 kcal/mol)

C=Cc1ccc2nc(C#N)[nH]c2c1 + N (ammonia) → N#CN + C=Cc1ccc2nc[nH]c2c1: ΔH 7.4 kcal/mol
  broken: C-C in C=Cc1ccc2nc(C#N)[nH]c2c1 132.9, N-H in N (ammonia) 107.2
  formed: C-N in N#CN 116.9, C-H in C=Cc1ccc2nc[nH]c2c1 115.8